Tautomeric equilibria (calculated, isolated molecules, 298.15 K, ±1.5 kJ/mol)

| tautomer A | tautomer B | ΔH (A to B) (kJ/mol) | ΔG (A to B) (kJ/mol) |
| --- | --- | --- | --- |
| NCC1=CCC(=S)S1 | NCc1ccc(S)s1 | -36 | -37 |
| N=C1CC=C(C2CC2)S1 | Nc1ccc(C2CC2)s1 | -29 | -29 |
| N=C1C=CC(=CO)S1 | Nc1ccc(C=O)s1 | -53 | -54 |
| N=C1C=CC(C=O)S1 | Nc1ccc(C=O)s1 | -59 | -58 |
| N=C1CC=C(C=O)S1 | Nc1ccc(C=O)s1 | -51 | -49 |
| N=C1CC=C(CO)S1 | Nc1ccc(CO)s1 | -34 | -36 |
| NC1=CCC(=S)S1 | Nc1ccc(S)s1 | -30 | -32 |
| N=C1CCC(=S)S1 | Nc1ccc(S)s1 | -9 | -12 |
| N=C1CC=C(S)S1 | Nc1ccc(S)s1 | -35 | -34 |
| O=C1C=CC(C(=O)O)S1 | O=C(O)c1ccc(O)s1 | 3 | 4 |
| O=C1C=CC(=C(O)O)S1 | O=C(O)c1ccc(O)s1 | -53 | -52 |
| O=C1CC=C(C(=O)O)S1 | O=C(O)c1ccc(O)s1 | 6 | 7 |